# Vibrations (calculated, gas phase, harmonic)

## COC(=O)[C@@H]1CCS[C@H]2CSCC[C@@H]21, C10H16O2S2

Frequencies (harmonic, cm-1): 26, 70, 78, 113, 151, 165, 198, 206, 250, 264, 284, 299, 329, 348, 363, 371, 419, 460, 504, 591, 694, 699, 746, 753, 780, 804, 819, 853, 875, 898, 919, 952, 1000, 1010, 1022, 1060, 1075, 1080, 1099, 1137, 1153, 1178, 1185, 1197, 1207, 1217, 1225, 1243, 1261, 1293, 1303, 1313, 1326, 1336, 1351, 1378, 1392, 1397, 1428, 1467, 1472, 1474, 1477, 1481, 1485, 1496, 1508, 1782, 3003, 3018, 3028, 3032, 3037, 3065, 3068, 3069, 3072, 3078, 3080, 3106, 3107, 3131, 3147, 3181
Zero-point energy: 664 kJ/mol
Entropy at 298.15 K (vibrations below 60 cm^-1 counted as 60): 490.4 J/(mol K)
Rotational constants (GHz): 0.695, 0.471, 0.327

## COC(=O)[C@@H]1CCS[C@H]2CSCC[C@H]21, C10H16O2S2

Frequencies (harmonic, cm-1): 27, 59, 103, 108, 155, 162, 188, 212, 236, 265, 278, 300, 332, 335, 362, 408, 441, 479, 525, 585, 688, 692, 744, 748, 762, 793, 830, 845, 865, 919, 947, 958, 976, 980, 1028, 1047, 1074, 1078, 1102, 1126, 1150, 1169, 1185, 1193, 1204, 1222, 1232, 1244, 1252, 1287, 1306, 1323, 1336, 1343, 1350, 1363, 1385, 1399, 1411, 1473, 1478, 1479, 1484, 1489, 1491, 1496, 1508, 1791, 3028, 3030, 3046, 3048, 3053, 3056, 3061, 3065, 3074, 3077, 3096, 3109, 3111, 3120, 3148, 3181
Zero-point energy: 665 kJ/mol
Entropy at 298.15 K (vibrations below 60 cm^-1 counted as 60): 489.7 J/(mol K)
Rotational constants (GHz): 0.701, 0.471, 0.321

## C=C/C=C(/C(=O)S)S(C)(=O)=O, C6H8O3S2

Frequencies (harmonic, cm-1): 32, 56, 111, 131, 162, 190, 202, 211, 260, 282, 326, 346, 362, 385, 447, 490, 508, 536, 650, 674, 702, 780, 798, 919, 955, 972, 979, 987, 990, 1040, 1145, 1180, 1239, 1318, 1347, 1351, 1384, 1452, 1454, 1472, 1622, 1672, 1731, 2711, 3060, 3128, 3148, 3164, 3190, 3236, 3254
Zero-point energy: 351 kJ/mol
Entropy at 298.15 K (vibrations below 60 cm^-1 counted as 60): 459.5 J/(mol K)
Rotational constants (GHz): 0.899, 0.801, 0.485